## Conformers of OB(O)[C@@H]1OCC[C@@H]1Sc1cnsc1, computed (isolated molecules, atoms numbered as in the SMILES, hydrogens last, machine-learned potential, ±0.1 kcal/mol)

| conformer | shape | energy above the lowest (kcal/mol) |
| --- | --- | --- |
| 1 | H15-O1-B2-O3 3°; O1-B2-O3-H16 177°; O1-B2-C4-O5 -166°; C7-C8-S9-C10 177°; C8-S9-C10-C11 -62°; hydrogen bond O3-H···O5 2.15 Å | 0.00 |
| 2 | H15-O1-B2-O3 176°; O1-B2-O3-H16 2°; O1-B2-C4-O5 1°; C7-C8-S9-C10 -41°; C8-S9-C10-C11 88°; hydrogen bond O1-H···O5 2.12 Å | 0.17 |
| 3 | H15-O1-B2-O3 179°; O1-B2-O3-H16 2°; O1-B2-C4-O5 9°; C7-C8-S9-C10 71°; C8-S9-C10-C11 70°; hydrogen bond O1-H···O5 2.18 Å | 0.77 |
| 4 | H15-O1-B2-O3 -2°; O1-B2-O3-H16 4°; O1-B2-C4-O5 5°; C7-C8-S9-C10 -39°; C8-S9-C10-C11 -79° | 5.81 |
| 5 | H15-O1-B2-O3 3°; O1-B2-O3-H16 0°; O1-B2-C4-O5 -132°; C7-C8-S9-C10 168°; C8-S9-C10-C11 76° | 7.33 |